## Reaction enthalpies from bond strengths, calculated (isolated molecules, 298.15 K, bond dissociation enthalpies in kcal/mol, ±0.6 kcal/mol)

CN(C=CCl)CCc1ccccc1 + C (methane) -> CN(C)C=CCl + CCc1ccccc1 (ethylbenzene)
Broken: N-C in CN(C=CCl)CCc1ccccc1 68.0, C-H in C (methane) 104.7
Formed: N-C in CN(C)C=CCl 66.0, C-H in CCc1ccccc1 (ethylbenzene) 101.8
ΔH = 172.7 - 167.8 = 4.9 kcal/mol